Heats of reaction, computed (gas phase, 298.15 K, ±1.7 kJ/mol)

reaction	reaction enthalpy (kJ/mol)
CC(=O)OC=N + C (methane) ⇌ CC (ethane) + N=COC=O	45
CC(C)C=N + [H][H] (hydrogen) ⇌ CC(C)CN	-93
CC=N + ClCl (chlorine) ⇌ N=CCCl + Cl (hydrogen chloride)	-112